Conformers, calculated (isolated molecules, atoms numbered as in the SMILES, hydrogens last, ±0.4 kJ/mol)

N#C[C@H](O)C(=O)CC1CCC1

conformer	shape	ΔE (kJ/mol)
1	C2-C3-O4-H13 -115°; C2-C3-C5-O6 120°; C3-C5-C7-C8 173°; C5-C7-C8-C9 -69°; hydrogen bond O4-H···O6 1.97 Å	0.0
2	C2-C3-O4-H13 -118°; C2-C3-C5-O6 123°; C3-C5-C7-C8 -175°; C5-C7-C8-C9 175°; hydrogen bond O4-H···O6 1.97 Å	0.4
3	C2-C3-O4-H13 -118°; C2-C3-C5-O6 124°; C3-C5-C7-C8 -81°; C5-C7-C8-C9 74°; hydrogen bond O4-H···O6 1.97 Å	1.4
4	C2-C3-O4-H13 -112°; C2-C3-C5-O6 118°; C3-C5-C7-C8 -86°; C5-C7-C8-C9 -66°; hydrogen bond O4-H···O6 1.98 Å	2.2
5	C2-C3-O4-H13 -122°; C2-C3-C5-O6 128°; C3-C5-C7-C8 -164°; C5-C7-C8-C9 171°; hydrogen bond O4-H···O6 1.97 Å	3.6

O=C(O)CC1=CCC[C@H]1B(O)O

conformer	shape	ΔE (kJ/mol)
1	O1-C2-O3-H13 -1°; O1-C2-C4-C5 80°; C2-C4-C5-C6 142°; C8-C9-B10-O11 -171°; C9-B10-O11-H22 3°; hydrogen bond O11-H···O1 1.92 Å	0.0
2	O1-C2-O3-H13 1°; O1-C2-C4-C5 -94°; C2-C4-C5-C6 133°; C8-C9-B10-O11 -169°; C9-B10-O11-H22 2°	9.8
3	O1-C2-O3-H13 -1°; O1-C2-C4-C5 82°; C2-C4-C5-C6 114°; C8-C9-B10-O11 88°; C9-B10-O11-H22 2°	17.1
4	O1-C2-O3-H13 0°; O1-C2-C4-C5 69°; C2-C4-C5-C6 110°; C8-C9-B10-O11 -3°; C9-B10-O11-H22 -1°	19.8
5	O1-C2-O3-H13 -1°; O1-C2-C4-C5 -9°; C2-C4-C5-C6 -122°; C8-C9-B10-O11 -115°; C9-B10-O11-H22 179°	26.3

O=C(O)CC(=O)C[C@H](O)C(=O)O

conformer	shape	ΔE (kJ/mol)
1	O1-C2-O3-H13 0°; O1-C2-C4-C5 -1°; C2-C4-C5-O6 -124°; C4-C5-C7-C8 138°; C5-C7-C8-O9 66°; hydrogen bond O9-H···O6 1.97 Å; hydrogen bond O12-H···O9 2.00 Å	0.0
2	O1-C2-O3-H13 0°; O1-C2-C4-C5 -2°; C2-C4-C5-O6 -104°; C4-C5-C7-C8 -167°; C5-C7-C8-O9 -61°; hydrogen bond O9-H···O6 2.03 Å; hydrogen bond O12-H···O9 1.89 Å	2.6
3	O1-C2-O3-H13 0°; O1-C2-C4-C5 -2°; C2-C4-C5-O6 112°; C4-C5-C7-C8 -170°; C5-C7-C8-O9 -64°; hydrogen bond O9-H···O6 2.09 Å; hydrogen bond O12-H···O9 1.89 Å	2.9
4	O1-C2-O3-H13 3°; O1-C2-C4-C5 -92°; C2-C4-C5-O6 -7°; C4-C5-C7-C8 159°; C5-C7-C8-O9 -159°; hydrogen bond O9-H···O11 1.97 Å; hydrogen bond O12-H···O6 1.76 Å	6.3
5	O1-C2-O3-H13 0°; O1-C2-C4-C5 -163°; C2-C4-C5-O6 -109°; C4-C5-C7-C8 -166°; C5-C7-C8-O9 -63°; hydrogen bond O9-H···O6 2.04 Å; hydrogen bond O12-H···O9 1.89 Å	6.8

COc1ncc(/N=C(/C=O)c2nnon2)c(OC(F)(F)F)c1SC

conformer	shape	ΔE (kJ/mol)
1	C1-O2-C3-N4 -1°; C5-C6-N7-C8 -135°; N7-C8-C9-O10 -173°; N7-C8-C11-N12 37°; C6-C16-O17-C18 90°	0.0
2	C1-O2-C3-N4 -1°; C5-C6-N7-C8 -53°; N7-C8-C9-O10 176°; N7-C8-C11-N12 -47°; C6-C16-O17-C18 -87°	2.4
3	C1-O2-C3-N4 -3°; C5-C6-N7-C8 51°; N7-C8-C9-O10 -176°; N7-C8-C11-N12 -117°; C6-C16-O17-C18 89°	4.5
4	C1-O2-C3-N4 -3°; C5-C6-N7-C8 51°; N7-C8-C9-O10 -176°; N7-C8-C11-N12 49°; C6-C16-O17-C18 -94°	7.5
5	C1-O2-C3-N4 -2°; C5-C6-N7-C8 111°; N7-C8-C9-O10 -166°; N7-C8-C11-N12 -138°; C6-C16-O17-C18 -90°	10.2

COc1ncc(/N=C(\C=O)c2nnon2)c(OC(F)(F)F)c1SC

conformer	shape	ΔE (kJ/mol)
1	C1-O2-C3-N4 -2°; C5-C6-N7-C8 -63°; N7-C8-C9-O10 -21°; N7-C8-C11-N12 -9°; C6-C16-O17-C18 -87°	0.0
2	C1-O2-C3-N4 -2°; C5-C6-N7-C8 -64°; N7-C8-C9-O10 41°; N7-C8-C11-N12 1°; C6-C16-O17-C18 -87°	0.0
3	C1-O2-C3-N4 3°; C5-C6-N7-C8 -61°; N7-C8-C9-O10 -22°; N7-C8-C11-N12 161°; C6-C16-O17-C18 -88°	4.9
4	C1-O2-C3-N4 1°; C5-C6-N7-C8 -62°; N7-C8-C9-O10 40°; N7-C8-C11-N12 0°; C6-C16-O17-C18 -85°	5.8

O=Cc1cc2cccc(S)c2[nH]1

conformer	shape	ΔE (kJ/mol)
1	O1-C2-C3-C4 180°; C8-C9-S10-H18 -110°	0.0
2	O1-C2-C3-C4 0°; C8-C9-S10-H18 102°	15.4